Bond strengths, calculated (gas phase, 298.15 K, machine-learned potential, ±1.8 kJ/mol)

COC=CC=O:

{"bond": "C-O", "radicals_formed": "[CH3] + [O]C=CC=O", "bond_dissociation_enthalpy_kj_per_mol": 280.4}
{"bond": "C-H", "radicals_formed": "COC=C[C]=O + [H]", "bond_dissociation_enthalpy_kj_per_mol": 375.1}
{"bond": "C-H", "radicals_formed": "[CH2]OC=CC=O + [H]", "bond_dissociation_enthalpy_kj_per_mol": 416.9}
{"bond": "C-C", "radicals_formed": "[CH]=COC + [CH]=O", "bond_dissociation_enthalpy_kj_per_mol": 422.8}
{"bond": "C-O", "radicals_formed": "C[O] + [CH]=CC=O", "bond_dissociation_enthalpy_kj_per_mol": 438.2}
{"bond": "C-H", "radicals_formed": "CO[C]=CC=O + [H]", "bond_dissociation_enthalpy_kj_per_mol": 464.0}
{"bond": "C-H", "radicals_formed": "COC=[C]C=O + [H]", "bond_dissociation_enthalpy_kj_per_mol": 477.1}

CP(C)NC(N)=O:

{"bond": "C-P", "radicals_formed": "[CH3] + C[P]NC(N)=O", "bond_dissociation_enthalpy_kj_per_mol": 304.4}
{"bond": "C-N", "radicals_formed": "CP(C)[NH] + N[C]=O", "bond_dissociation_enthalpy_kj_per_mol": 357.4}
{"bond": "N-P", "radicals_formed": "C[P]C + [NH]C(N)=O", "bond_dissociation_enthalpy_kj_per_mol": 363.6}
{"bond": "N-H", "radicals_formed": "CP(C)[N]C(N)=O + [H]", "bond_dissociation_enthalpy_kj_per_mol": 383.5}
{"bond": "C-N", "radicals_formed": "CP(C)N[C]=O + [NH2]", "bond_dissociation_enthalpy_kj_per_mol": 403.9}
{"bond": "C-H", "radicals_formed": "[CH2]P(C)NC(N)=O + [H]", "bond_dissociation_enthalpy_kj_per_mol": 411.4}
{"bond": "N-H", "radicals_formed": "CP(C)NC([NH])=O + [H]", "bond_dissociation_enthalpy_kj_per_mol": 456.9}

Nc1ccc(O)nn1:

{"bond": "O-H", "radicals_formed": "Nc1ccc([O])nn1 + [H]", "bond_dissociation_enthalpy_kj_per_mol": 382.5}
{"bond": "N-H", "radicals_formed": "[NH]c1ccc(O)nn1 + [H]", "bond_dissociation_enthalpy_kj_per_mol": 390.8}
{"bond": "C-N", "radicals_formed": "[NH2] + Oc1cc[c]nn1", "bond_dissociation_enthalpy_kj_per_mol": 440.5}
{"bond": "C-H", "radicals_formed": "Nc1[c]cc(O)nn1 + [H]", "bond_dissociation_enthalpy_kj_per_mol": 466.0}
{"bond": "C-H", "radicals_formed": "Nc1c[c]c(O)nn1 + [H]", "bond_dissociation_enthalpy_kj_per_mol": 472.7}
{"bond": "C-O", "radicals_formed": "Nc1cc[c]nn1 + [OH]", "bond_dissociation_enthalpy_kj_per_mol": 479.3}

CC(C=[N+]=[N-])CCl:

{"bond": "C-C", "radicals_formed": "C[CH]C=[N+]=[N-] + [CH2]Cl", "bond_dissociation_enthalpy_kj_per_mol": 259.0}
{"bond": "C-C", "radicals_formed": "[CH3] + [N-]=[N+]=C[CH]CCl", "bond_dissociation_enthalpy_kj_per_mol": 273.8}
{"bond": "C-H", "radicals_formed": "C[C](C=[N+]=[N-])CCl + [H]", "bond_dissociation_enthalpy_kj_per_mol": 306.8}
{"bond": "C-C", "radicals_formed": "C[CH]CCl + [CH]=[N+]=[N-]", "bond_dissociation_enthalpy_kj_per_mol": 349.4}
{"bond": "C-Cl", "radicals_formed": "[CH2]C(C)C=[N+]=[N-] + [Cl]", "bond_dissociation_enthalpy_kj_per_mol": 358.5}
{"bond": "C-H", "radicals_formed": "CC([C]=[N+]=[N-])CCl + [H]", "bond_dissociation_enthalpy_kj_per_mol": 404.7}
{"bond": "C-H", "radicals_formed": "CC([CH]Cl)C=[N+]=[N-] + [H]", "bond_dissociation_enthalpy_kj_per_mol": 410.6}
{"bond": "C-H", "radicals_formed": "[CH2]C(C=[N+]=[N-])CCl + [H]", "bond_dissociation_enthalpy_kj_per_mol": 428.5}

NCCCCCC(N)=O:

{"bond": "C-C", "radicals_formed": "[CH2]N + [CH2]CCCC(N)=O", "bond_dissociation_enthalpy_kj_per_mol": 347.9}
{"bond": "C-N", "radicals_formed": "[NH2] + [CH2]CCCCC(N)=O", "bond_dissociation_enthalpy_kj_per_mol": 362.2}
{"bond": "C-C", "radicals_formed": "[CH2]CCCN + [CH2]C(N)=O", "bond_dissociation_enthalpy_kj_per_mol": 366.6}
{"bond": "C-C", "radicals_formed": "[CH2]CCCCN + N[C]=O", "bond_dissociation_enthalpy_kj_per_mol": 371.5}
{"bond": "C-C", "radicals_formed": "[CH2]CCN + [CH2]CC(N)=O", "bond_dissociation_enthalpy_kj_per_mol": 378.3}
{"bond": "C-C", "radicals_formed": "[CH2]CN + [CH2]CCC(N)=O", "bond_dissociation_enthalpy_kj_per_mol": 379.1}
{"bond": "C-H", "radicals_formed": "N[CH]CCCCC(N)=O + [H]", "bond_dissociation_enthalpy_kj_per_mol": 385.9}
{"bond": "C-H", "radicals_formed": "NCCCC[CH]C(N)=O + [H]", "bond_dissociation_enthalpy_kj_per_mol": 399.6}
{"bond": "C-H", "radicals_formed": "NCC[CH]CCC(N)=O + [H]", "bond_dissociation_enthalpy_kj_per_mol": 404.1}
{"bond": "C-H", "radicals_formed": "NC[CH]CCCC(N)=O + [H]", "bond_dissociation_enthalpy_kj_per_mol": 405.0}
{"bond": "C-H", "radicals_formed": "NCCC[CH]CC(N)=O + [H]", "bond_dissociation_enthalpy_kj_per_mol": 413.5}
{"bond": "C-N", "radicals_formed": "NCCCCC[C]=O + [NH2]", "bond_dissociation_enthalpy_kj_per_mol": 417.2}
{"bond": "N-H", "radicals_formed": "[NH]CCCCCC(N)=O + [H]", "bond_dissociation_enthalpy_kj_per_mol": 420.6}
{"bond": "N-H", "radicals_formed": "[NH]C(=O)CCCCCN + [H]", "bond_dissociation_enthalpy_kj_per_mol": 473.5}